**Reaction enthalpies from bond strengths, computed (isolated molecules, 298.15 K, bond dissociation enthalpies in kcal/mol, machine-learned potential, ±0.5 kcal/mol)**

COC(=S)CC#N + Cl → COC(=S)CCl + C#N: ΔH 12.8 kcal/mol
  broken: C-C in COC(=S)CC#N 106.4, Cl-H in Cl 103.0
  formed: C-Cl in COC(=S)CCl 70.3, C-H in C#N 126.3